Conformers, calculated (isolated molecules, atoms numbered as in the SMILES, hydrogens last, ±0.1 kcal/mol)

CS[C@H]1CC[C@]2(S(=O)(=O)Nc3ccccc3)SCC[C@@H]12

{"conformer": "1", "shape": "C1-S2-C3-C4 64°; C5-C6-S7-O8 164°; C6-S7-N10-C11 67°; S7-N10-C11-C12 65°", "relative_energy_kcal_per_mol": 0.00}
{"conformer": "2", "shape": "C1-S2-C3-C4 154°; C5-C6-S7-O8 170°; C6-S7-N10-C11 -76°; S7-N10-C11-C12 134°", "relative_energy_kcal_per_mol": 1.82}
{"conformer": "3", "shape": "C1-S2-C3-C4 157°; C5-C6-S7-O8 170°; C6-S7-N10-C11 145°; S7-N10-C11-C12 -66°", "relative_energy_kcal_per_mol": 1.82}
{"conformer": "4", "shape": "C1-S2-C3-C4 157°; C5-C6-S7-O8 167°; C6-S7-N10-C11 -97°; S7-N10-C11-C12 2°", "relative_energy_kcal_per_mol": 2.20}
{"conformer": "5", "shape": "C1-S2-C3-C4 65°; C5-C6-S7-O8 166°; C6-S7-N10-C11 -78°; S7-N10-C11-C12 139°", "relative_energy_kcal_per_mol": 3.49}

CS[C@H]1CC[C@@]2(S(=O)(=O)Nc3ccccc3)SCC[C@H]12

{"conformer": "1", "shape": "C1-S2-C3-C4 164°; C5-C6-S7-O8 -34°; C6-S7-N10-C11 -66°; S7-N10-C11-C12 -64°", "relative_energy_kcal_per_mol": 0.00}
{"conformer": "2", "shape": "C1-S2-C3-C4 67°; C5-C6-S7-O8 -34°; C6-S7-N10-C11 -66°; S7-N10-C11-C12 117°", "relative_energy_kcal_per_mol": 0.20}
{"conformer": "3", "shape": "C1-S2-C3-C4 -65°; C5-C6-S7-O8 -35°; C6-S7-N10-C11 -65°; S7-N10-C11-C12 118°", "relative_energy_kcal_per_mol": 0.76}

CS[C@H]1CC[C@]23SCC[C@H](Cl)C[C@H]2SCC[C@H]3C1

{"conformer": "1", "shape": "C1-S2-C3-C4 71°", "relative_energy_kcal_per_mol": 0.00}
{"conformer": "2", "shape": "C1-S2-C3-C4 169°", "relative_energy_kcal_per_mol": 0.00}
{"conformer": "3", "shape": "C1-S2-C3-C4 -66°", "relative_energy_kcal_per_mol": 0.16}
{"conformer": "4", "shape": "C1-S2-C3-C4 170°", "relative_energy_kcal_per_mol": 3.04}
{"conformer": "5", "shape": "C1-S2-C3-C4 -59°", "relative_energy_kcal_per_mol": 3.27}

CS[C@H]1CC[C@]23SCC[C@@H](Cl)C[C@H]2SCC[C@H]3C1

{"conformer": "1", "shape": "C1-S2-C3-C4 171°", "relative_energy_kcal_per_mol": 0.00}
{"conformer": "2", "shape": "C1-S2-C3-C4 69°", "relative_energy_kcal_per_mol": 0.02}
{"conformer": "3", "shape": "C1-S2-C3-C4 -66°", "relative_energy_kcal_per_mol": 0.19}
{"conformer": "4", "shape": "C1-S2-C3-C4 -60°", "relative_energy_kcal_per_mol": 0.20}
{"conformer": "5", "shape": "C1-S2-C3-C4 -67°; S2 on C3 equatorial; S7 on C6 axial; C13 on C6 equatorial; C16 on C17 equatorial; C5 on C6 equatorial; S7 on C6 axial; C12 on C13 equatorial; C18 on C17 equatorial", "relative_energy_kcal_per_mol": 0.92}

CS[C@H]1CC[C@]23SCC[C@@H](Cl)C[C@@H]2SCC[C@@H]3C1

{"conformer": "1", "shape": "C1-S2-C3-C4 69°; S2 on C3 equatorial; S7 on C6 axial; C13 on C6 equatorial; C16 on C17 axial; C5 on C6 axial; S7 on C6 equatorial; C12 on C13 equatorial; C18 on C17 equatorial", "relative_energy_kcal_per_mol": 0.00}
{"conformer": "2", "shape": "C1-S2-C3-C4 167°; S2 on C3 equatorial; S7 on C6 axial; C13 on C6 equatorial; C16 on C17 axial; C5 on C6 axial; S7 on C6 equatorial; C12 on C13 equatorial; C18 on C17 equatorial", "relative_energy_kcal_per_mol": 0.14}
{"conformer": "3", "shape": "C1-S2-C3-C4 -65°; S2 on C3 equatorial; S7 on C6 axial; C13 on C6 equatorial; C16 on C17 axial; C5 on C6 axial; S7 on C6 equatorial; C12 on C13 equatorial; C18 on C17 equatorial", "relative_energy_kcal_per_mol": 0.16}
{"conformer": "4", "shape": "C1-S2-C3-C4 165°", "relative_energy_kcal_per_mol": 4.81}
{"conformer": "5", "shape": "C1-S2-C3-C4 57°", "relative_energy_kcal_per_mol": 5.42}

CS[C@H]1CC[C@H]2[C@H]3CNCC[C@@H]3[C@H]2C1

{"conformer": "1", "shape": "C1-S2-C3-C4 67°", "relative_energy_kcal_per_mol": 0.00}
{"conformer": "2", "shape": "C1-S2-C3-C4 165°", "relative_energy_kcal_per_mol": 2.09}
{"conformer": "3", "shape": "C1-S2-C3-C4 60°", "relative_energy_kcal_per_mol": 2.49}
{"conformer": "4", "shape": "C1-S2-C3-C4 -72°", "relative_energy_kcal_per_mol": 2.70}
{"conformer": "5", "shape": "C1-S2-C3-C4 163°", "relative_energy_kcal_per_mol": 5.67}